Calculated conformers of C=C[C@]12CC[C@@H](C(F)F)[C@H](F)[C@H]1O[C@H](C[Si](C)(C)C)C2 (isolated molecules, atoms numbered as in the SMILES, hydrogens last, from a machine-learned potential, ±0.4 kJ/mol)

{"conformer": "1", "shape": "C1-C2-C3-C4 -12°; C5-C6-C7-F8 -61°; O13-C14-C15-Si16 50°; C14-C15-Si16-C17 40°; C2 on C3 equatorial; C20 on C3 axial; C7 on C6 equatorial; F11 on C10 equatorial; O13 on C12 equatorial", "energy_above_the_lowest_kj_per_mol": 0.00}
{"conformer": "2", "shape": "C1-C2-C3-C4 -12°; C5-C6-C7-F8 -56°; O13-C14-C15-Si16 -32°; C14-C15-Si16-C17 78°", "energy_above_the_lowest_kj_per_mol": 9.59}
{"conformer": "3", "shape": "C1-C2-C3-C4 -110°; C5-C6-C7-F8 -173°; O13-C14-C15-Si16 53°; C14-C15-Si16-C17 43°", "energy_above_the_lowest_kj_per_mol": 10.75}
{"conformer": "4", "shape": "C1-C2-C3-C4 -12°; C5-C6-C7-F8 -61°; O13-C14-C15-Si16 -53°; C14-C15-Si16-C17 -67°; C2 on C3 equatorial; C20 on C3 axial; C7 on C6 equatorial; F11 on C10 equatorial; O13 on C12 equatorial", "energy_above_the_lowest_kj_per_mol": 11.39}
{"conformer": "5", "shape": "C1-C2-C3-C4 104°; C5-C6-C7-F8 -174°; O13-C14-C15-Si16 162°; C14-C15-Si16-C17 64°", "energy_above_the_lowest_kj_per_mol": 12.97}